Isomers (computed, gas phase, 298.15 K):

C5H7ClO2 (±0.18 kcal/mol)

| isomer | relative enthalpy (kcal/mol) |
| --- | --- |
| CC(=O)C/C(O)=C/Cl | 0.0 |
| CC(=O)C/C(O)=C\Cl | 1.3 |

C11H19F2N2O3P (±0.3 kcal/mol)

| isomer | relative enthalpy (kcal/mol) |
| --- | --- |
| CP(C)[C@@H]1C[C@H](C(F)F)[C@@H](C(=O)O)C[C@@]1(C=O)NN | 0.0 |
| CP(C)[C@@H]1C[C@@H](C(F)F)[C@H](C(=O)O)C[C@@]1(C=O)NN | 0.3 |
| CP(C)[C@@H]1C[C@@H](C(F)F)[C@@H](C(=O)O)C[C@]1(C=O)NN | 2.4 |
| CP(C)[C@@H]1C[C@@H](C(F)F)[C@@H](C(=O)O)C[C@@]1(C=O)NN | 3.6 |

C3H3F3OS (±0.4 kcal/mol)

| isomer | relative enthalpy (kcal/mol) |
| --- | --- |
| O=C(S)CC(F)(F)F | 0.0 |
| O=C(CS)C(F)(F)F | 13.5 |
| FC(F)(F)O[C@@H]1CS1 | 19.7 |
| FC(F)(F)OCC=S | 22.3 |
| FC(F)(F)[C@@H]1O[C@H]1S | 32.7 |